Bond dissociation enthalpies of CC(O)CCC=O (computed, isolated molecules, 298.15 K, from a machine-learned potential, ±0.4 kcal/mol)

bond: radicals formed | bond dissociation enthalpy (kcal/mol)
C-C: [CH2]CC(C)O + [CH]=O | 83.9
C-C: [CH2]C(C)O + [CH2]C=O | 84.3
C-C: [CH3] + O=CCC[CH]O | 84.8
C-C: C[CH]O + [CH2]CC=O | 87.0
C-H: CC(O)CC[C]=O + [H] | 89.4
C-H: CC(O)C[CH]C=O + [H] | 90.4
C-H: C[C](O)CCC=O + [H] | 92.3
C-O: C[CH]CCC=O + [OH] | 96.4
C-H: CC(O)[CH]CC=O + [H] | 99.1
C-H: [CH2]C(O)CCC=O + [H] | 102.2
O-H: CC([O])CCC=O + [H] | 105.5